Computed proton affinities (gas phase, 298.15 K, machine-learned potential, ±1.9 kJ/mol)

C=CC(C=C)C=O

ion formed: atom; proton affinity (kJ/mol)
- C=CC(C=C)C=[OH+]: O; 810

C=CC(C=O)C(=C)C

- C=CC(C=[OH+])C(=C)C: O; 818

C=CC(C=O)C(=O)O

- C=CC(C=O)C(O)=[OH+]: O; 831
- C=CC(C=[OH+])C(=O)O: O; 828

C=CC(C=O)C(C)C

- C=CC(C=[OH+])C(C)C: O; 818

C=CC(C=O)C(F)(F)F

- C=CC(C=[OH+])C(F)(F)F: O; 759

C=CC(C=O)C1CCC1

- C=CC(C=[OH+])C1CCC1: O; 821

C=CC(C=O)C=O

- C=CC(C=O)C=[OH+]: O; 818

C=CC(C=O)CC(C)=O

- C=CC(C=O)CC(C)=[OH+]: O; 869